Bonds broken and formed (calculated, isolated molecules, 298.15 K, bond dissociation enthalpies in kcal/mol, ±0.6 kcal/mol)

O=Cc1ccc2ccc([N+](=O)[O-])nc2c1 + methane, C -> Cc1ccc2ccc(C=O)cc2n1 + O=[NH+][O-]
Broken: C-N in O=Cc1ccc2ccc([N+](=O)[O-])nc2c1 65.0, C-H in methane, C 104.7
Formed: C-C in Cc1ccc2ccc(C=O)cc2n1 99.7, N-H in O=[NH+][O-] 70.4
ΔH = 169.7 - 170.1 = -0.4 kcal/mol

O=[N+]([O-])c1ccc2ccc(Br)cc2n1 + hydrogen bromide, Br -> Brc1ccc2ccc(Br)nc2c1 + O=[NH+][O-]
Broken: C-N in O=[N+]([O-])c1ccc2ccc(Br)cc2n1 65.1, Br-H in hydrogen bromide, Br 87.2
Formed: C-Br in Brc1ccc2ccc(Br)nc2c1 77.1, N-H in O=[NH+][O-] 70.4
ΔH = 152.3 - 147.5 = 4.8 kcal/mol